Proton affinities, computed (isolated molecules, 298.15 K, from a machine-learned potential, ±0.02 eV):

Fc1cc(C2CC2)on1

ion formed: atom, proton affinity (eV)
Fc1cc(C2CC2)o[nH+]1: N, 8.880

O=C(O)C1CN1CF

O=C(O)C1C[NH+]1CF: N, 9.134
OC(=[OH+])C1CN1CF: O, 8.588

C#CCC(N)(O)CC=O

C#CCC([NH3+])(O)CC=O: N, 9.618

CC(C)(C#N)CBr

CC(C)(C#[NH+])CBr: N, 8.302

C#CCCCC=O

C#CCCCC=[OH+]: O, 8.397

COC(=O)CC#CCF

COC(=[OH+])CC#CCF: O, 8.654
C[OH+]C(=O)CC#CCF: O, 7.554

NN1CCN(Br)CC1

N[NH+]1CCN(Br)CC1: N, 9.490
NN1CC[NH+](Br)CC1: N, 9.291
[NH3+]N1CCN(Br)CC1: N, 9.157

CC(C#N)OC(F)(F)F

CC(C#[NH+])OC(F)(F)F: N, 7.835
CC(C#N)[OH+]C(F)(F)F: O, 6.671

CC(=O)ONC(N)=S

CC(=O)ONC(N)=[SH+]: S, 9.276
CC(=[OH+])ONC(N)=S: O, 8.459